# Calculated conformers of C#C[C@@]1(C(=O)NC)CC[C@@H](CNO)OC1 (gas phase, atoms numbered as in the SMILES, hydrogens last, ±0.4 kJ/mol)

conformer  shape                                                                                                                                                                                              energy above the lowest (kJ/mol)
1          C2-C3-C4-O5 179°; C3-C4-N6-C7 -180°; C9-C10-C11-N12 -177°; C10-C11-N12-O13 -170°; C11-N12-O13-H29 -125°; C2 on C3 axial; C4 on C3 equatorial; C11 on C10 equatorial                                0.0
2          C2-C3-C4-O5 180°; C3-C4-N6-C7 -180°; C9-C10-C11-N12 -57°; C10-C11-N12-O13 -52°; C11-N12-O13-H29 -124°; C2 on C3 axial; C4 on C3 equatorial; C11 on C10 equatorial                                  5.8
3          C2-C3-C4-O5 -179°; C3-C4-N6-C7 180°; C9-C10-C11-N12 179°; C10-C11-N12-O13 -74°; C11-N12-O13-H29 48°; C2 on C3 axial; C4 on C3 equatorial; C11 on C10 equatorial; hydrogen bond O13-H···O14 1.94 Å  9.4
4          C2-C3-C4-O5 178°; C3-C4-N6-C7 -180°; C9-C10-C11-N12 51°; C10-C11-N12-O13 -179°; C11-N12-O13-H29 -122°; C2 on C3 axial; C4 on C3 equatorial; C11 on C10 equatorial                                  15.5
5          C2-C3-C4-O5 -172°; C3-C4-N6-C7 178°; C9-C10-C11-N12 176°; C10-C11-N12-O13 60°; C11-N12-O13-H29 126°                                                                                                20.3